**Conformers of CC(=O)C[C@H]1C(=O)OC[C@H]1C (calculated, isolated molecules, atoms numbered as in the SMILES, hydrogens last, ±0.1 kcal/mol)**

conformer	shape	energy above the lowest (kcal/mol)
1	C1-C2-C4-C5 179°; C2-C4-C5-C6 174°	0.00
2	C1-C2-C4-C5 -134°; C2-C4-C5-C6 73°	0.84
3	C1-C2-C4-C5 169°; C2-C4-C5-C6 164°	1.83
4	C1-C2-C4-C5 169°; C2-C4-C5-C6 -52°	1.93